Geometry (calculated, gas phase, Å, at the energy minimum)

CCO[C@]12CCC[C@]1(OC[C@@H]1NCC[C@@H]3CCCC[C@@H]31)CCC2, C20H35NO2

Rotational constants (GHz): 0.514, 0.149, 0.139

58
CCO[C@]12CCC[C@]1(OC[C@@H]1NCC[C@@H]3CCCC[C@@H]31)CCC2
C 2.4537 -3.2975 2.1418
H 1.0824 -1.9212 -2.4520
C -0.5081 2.2454 -2.0850
C -2.3007 0.2385 0.6587
H 0.8625 -4.5158 -2.0246
H 0.3611 -3.3301 1.7183
C 1.2109 -1.7498 0.5528
C 1.6870 -2.5275 -1.7754
H 2.5371 -2.8912 -2.3552
H -1.0367 2.5985 -2.9689
H 0.2098 -1.6147 0.1351
H 1.3569 3.2757 -1.5976
H 3.1821 -1.9813 -0.2962
O 0.4497 0.8949 0.0472
C 0.0181 3.2611 0.1414
H 0.8964 -5.1456 0.3574
O -2.4721 2.7548 -0.7871
H -0.1871 -3.4253 -1.1509
H 1.2016 1.4387 1.9125
H 2.4562 -4.4893 -0.0875
C -4.2678 4.0559 -1.5973
C 1.2892 -3.1643 1.1593
C 1.3838 0.7354 1.0986
H -1.2790 -0.3560 -1.1880
C -1.4511 1.7678 -0.9918
H -0.0120 4.3593 -1.7489
H -4.6509 4.1722 -0.5851
H 2.3992 -4.2676 2.6435
C -3.5271 2.7460 -1.7283
C -1.5188 1.3894 1.3571
H -4.2048 1.9090 -1.5334
H 3.3964 -3.2880 1.5848
C -2.0265 0.3665 -0.8670
N 2.4932 -0.8483 2.5353
C -0.5786 1.8703 0.2647
H -3.3651 0.3214 0.8728
H -5.1066 4.0881 -2.2915
H -3.6037 4.8913 -1.8111
H 2.2942 -0.6188 -0.9536
C 0.8567 -3.7206 -1.2786
H -2.1918 2.1942 1.6424
H 0.9220 3.3788 0.7371
H 1.6021 -2.2175 3.8045
H -2.9201 0.2129 -1.4683
H 0.1509 1.4335 -2.3851
C 1.4016 -4.2289 0.0499
H -0.7053 4.0065 0.4637
C 1.3470 -0.6852 1.6477
H 0.4590 -0.7801 2.2849
H 3.3469 -0.7443 1.9958
H 3.3587 -2.2525 3.8069
H -1.9755 -0.7360 1.0215
C 0.2946 3.3805 -1.3849
H 2.3839 0.9473 0.7049
C 2.1901 -1.6487 -0.6140
H -3.1377 2.6254 -2.7440
H -0.9922 1.0545 2.2493
C 2.4847 -2.1673 3.1610

Nc1ccc(/N=C/C=C\CF)cc1, C10H11FN2

Rotational constants (GHz): 2.262, 0.304, 0.278

24
Nc1ccc(/N=C/C=C\CF)cc1
H 1.0434 1.5986 1.1092
C 2.1525 -3.1895 0.5923
H -2.9768 1.4433 -1.7519
F 0.6470 -4.8600 1.2375
C 2.6313 -1.9678 0.3109
H 2.3528 0.1680 -0.0206
H 3.7029 -1.8343 0.2485
N 0.5419 -0.8377 -0.0057
C -1.3390 0.3337 -0.9328
C 1.8193 -0.7805 0.0848
H -3.4160 3.6969 -0.9987
C -2.0903 1.4803 -1.1321
N -2.4482 3.8533 -0.7718
H 0.1902 -2.9002 1.4201
H 2.8479 -4.0065 0.7370
C 0.7169 -3.5636 0.7365
C -0.1775 0.3642 -0.1604
C -0.5783 2.7102 0.2714
H -0.2921 3.6301 0.7651
H 0.1946 -3.5425 -0.2193
H -1.6356 -0.6023 -1.3848
C -1.7190 2.6865 -0.5327
H -2.3513 4.5548 -0.0569
C 0.1833 1.5651 0.4543

Nc1ccc(/N=C\C=C/CF)cc1, C10H11FN2

Rotational constants (GHz): 2.356, 0.292, 0.274

24
Nc1ccc(/N=C\C=C/CF)cc1
C 1.2686 3.2342 2.7017
C -1.0094 -0.1094 -0.7423
N -0.5419 -0.5564 1.6354
H -1.5071 -1.8322 -4.2678
H -1.4528 0.0971 -2.8282
H 0.0727 0.7566 3.0177
H -1.0582 -3.3470 -3.7639
C -0.6075 -0.9627 0.2858
C 1.0049 1.2847 1.1130
C -0.4487 -2.7610 -1.3212
H -0.2286 -3.7975 -1.5423
C 1.5408 2.4659 1.4546
F 2.4776 3.6117 3.2751
H 0.7222 4.1513 2.4781
C 0.1260 0.4854 1.9675
C -1.1293 -0.5761 -2.0447
C -0.3585 -2.3017 -0.0170
H -1.2545 0.9194 -0.5160
H -0.0856 -2.9751 0.7831
H 2.2250 2.9495 0.7680
C -0.8387 -1.9048 -2.3541
H 0.7132 2.6659 3.4434
N -0.8869 -2.3592 -3.6759
H 1.2568 0.8613 0.1498